Computed conformers of C#C[C@H]1NC(=O)[C@H]1CC (gas phase, atoms numbered as in the SMILES, hydrogens last, from a machine-learned potential, ±0.4 kJ/mol)

| conformer | shape | energy above the lowest (kJ/mol) |
| --- | --- | --- |
| 1 | C5-C7-C8-C9 178° | 0.0 |
| 2 | C5-C7-C8-C9 -73° | 0.5 |
| 3 | C5-C7-C8-C9 33° | 4.9 |